Acidities, computed (isolated molecules, 298.15 K, machine-learned potential, ±0.5 kcal/mol):

**CCCC(N)CCSC**

| ion formed | atom | deprotonation enthalpy (kcal/mol) |
| --- | --- | --- |
| CCCC([NH-])CCSC | N | 387.1 |

**CCCC(S)CN(C)C**

| ion formed | atom | deprotonation enthalpy (kcal/mol) |
| --- | --- | --- |
| CCCC([S-])CN(C)C | S | 350.0 |

**COC(CN)CCF**

| ion formed | atom | deprotonation enthalpy (kcal/mol) |
| --- | --- | --- |
| COC(C[NH-])CCF | N | 389.7 |

**COC(CN)CCO**

| ion formed | atom | deprotonation enthalpy (kcal/mol) |
| --- | --- | --- |
| COC(CN)CC[O-] | O | 368.2 |

**COC(CO)CCCN**

| ion formed | atom | deprotonation enthalpy (kcal/mol) |
| --- | --- | --- |
| COC(C[O-])CCCN | O | 372.3 |

**COCC(CO)CCN**

| ion formed | atom | deprotonation enthalpy (kcal/mol) |
| --- | --- | --- |
| COCC(C[O-])CCN | O | 371.4 |